Bond strengths, calculated (isolated molecules, 298.15 K, ±0.6 kcal/mol):

CC(=O)C(O)C(=O)OCCc1ccccc1:

| bond | radicals formed | bond dissociation enthalpy (kcal/mol) |
| --- | --- | --- |
| C-C | [CH3] + O=[C]C(O)C(=O)OCCc1ccccc1 | 88.1 |
| C-C | C[C]=O + O=C([CH]O)OCCc1ccccc1 | 68.9 |
| C-O | CC(=O)[CH]C(=O)OCCc1ccccc1 + [OH] | 89.6 |
| C-C | CC(=O)[CH]O + O=[C]OCCc1ccccc1 | 73.7 |
| C-O | CC(=O)C(O)[C]=O + [O]CCc1ccccc1 | 101.5 |
| C-O | CC(=O)C(O)C([O])=O + [CH2]Cc1ccccc1 | 93.6 |
| C-C | [CH2]OC(=O)C(O)C(C)=O + [CH2]c1ccccc1 | 80.5 |
| C-C | [CH2]COC(=O)C(O)C(C)=O + [c]1ccccc1 | 106.0 |
| C-H | [CH2]C(=O)C(O)C(=O)OCCc1ccccc1 + [H] | 97.0 |
| C-H | CC(=O)[C](O)C(=O)OCCc1ccccc1 + [H] | 78.9 |
| O-H | CC(=O)C([O])C(=O)OCCc1ccccc1 + [H] | 109.9 |
| C-H | CC(=O)C(O)C(=O)O[CH]Cc1ccccc1 + [H] | 99.7 |
| C-H | CC(=O)C(O)C(=O)OC[CH]c1ccccc1 + [H] | 90.4 |
| C-H | CC(=O)C(O)C(=O)OCCc1[c]cccc1 + [H] | 112.6 |
| C-H | CC(=O)C(O)C(=O)OCCc1c[c]ccc1 + [H] | 112.7 |
| C-H | CC(=O)C(O)C(=O)OCCc1cc[c]cc1 + [H] | 112.9 |

OC1CC(S)CCC1C(F)(F)F:

| bond | radicals formed | bond dissociation enthalpy (kcal/mol) |
| --- | --- | --- |
| C-O | [OH] + FC(F)(F)C1[CH]CC(S)CC1 | 95.4 |
| C-S | OC1C[CH]CCC1C(F)(F)F + [SH] | 74.8 |
| C-C | OC1[CH]CCC(S)C1 + F[C](F)F | 100.6 |
| C-F | OC1CC(S)CCC1[C](F)F + [F] | 127.5 |
| O-H | [O]C1CC(S)CCC1C(F)(F)F + [H] | 107.6 |
| C-H | O[C]1CC(S)CCC1C(F)(F)F + [H] | 95.0 |
| C-H | OC1[CH]C(S)CCC1C(F)(F)F + [H] | 100.0 |
| C-H | OC1C[C](S)CCC1C(F)(F)F + [H] | 94.0 |
| S-H | OC1CC([S])CCC1C(F)(F)F + [H] | 87.7 |
| C-H | OC1CC(S)[CH]CC1C(F)(F)F + [H] | 99.4 |
| C-H | OC1CC(S)C[CH]C1C(F)(F)F + [H] | 99.8 |
| C-H | OC1CC(S)CC[C]1C(F)(F)F + [H] | 99.9 |